**Calculated vibrations (isolated molecules, harmonic)**

N[C@@H]1CCC[C@@H]2[C@H](CCO)CCN[C@@H]21, C11H22N2O

Harmonic vibrations (cm^-1): 34, 73, 118, 146, 159, 167, 198, 228, 243, 272, 286, 301, 326, 363, 376, 413, 431, 477, 508, 525, 618, 626, 647, 778, 803, 843, 856, 877, 883, 906, 918, 927, 944, 978, 996, 1004, 1027, 1049, 1065, 1081, 1100, 1111, 1116, 1120, 1130, 1156, 1177, 1188, 1194, 1212, 1243, 1252, 1260, 1287, 1292, 1300, 1333, 1338, 1348, 1350, 1358, 1375, 1383, 1386, 1392, 1393, 1410, 1418, 1421, 1424, 1432, 1481, 1482, 1488, 1492, 1496, 1501, 1510, 1521, 1662, 2922, 2938, 2984, 2998, 3012, 3014, 3023, 3024, 3029, 3034, 3042, 3057, 3071, 3076, 3078, 3083, 3092, 3107, 3492, 3510, 3580, 3839
Zero-point energy: 873 kJ/mol
Entropy at 298.15 K (vibrations below 60 cm^-1 counted as 60): 481.1 J/(mol K)
Rotational constants (GHz): 1.245, 0.408, 0.358

N[C@@H]1CCCCC[C@@H]2[C@H]1CCC[C@H]2N, C12H24N2

Harmonic vibrations (cm^-1): 76, 106, 126, 166, 205, 225, 252, 265, 286, 292, 318, 324, 343, 368, 406, 424, 449, 467, 499, 501, 567, 594, 636, 746, 791, 822, 832, 853, 864, 880, 886, 899, 910, 934, 950, 991, 1006, 1014, 1046, 1056, 1073, 1083, 1096, 1098, 1110, 1127, 1131, 1155, 1170, 1179, 1212, 1234, 1245, 1255, 1273, 1279, 1291, 1304, 1309, 1325, 1336, 1350, 1364, 1369, 1372, 1379, 1385, 1390, 1393, 1400, 1406, 1409, 1426, 1444, 1490, 1493, 1494, 1499, 1502, 1509, 1515, 1530, 1657, 1661, 2945, 2984, 2989, 3006, 3017, 3021, 3025, 3027, 3029, 3031, 3041, 3056, 3058, 3062, 3066, 3076, 3078, 3082, 3086, 3099, 3497, 3503, 3582, 3588
Zero-point energy: 939 kJ/mol
Entropy at 298.15 K (vibrations below 60 cm^-1 counted as 60): 464.6 J/(mol K)
Rotational constants (GHz): 0.916, 0.608, 0.430

N[C@@H]1CCCCC[C@H]2[C@@H]1CCC[C@@H]2N, C12H24N2

Harmonic vibrations (cm^-1): 94, 117, 139, 152, 192, 213, 238, 245, 262, 287, 297, 328, 338, 347, 380, 418, 437, 486, 488, 533, 584, 630, 674, 749, 778, 790, 818, 835, 858, 869, 888, 904, 924, 948, 959, 981, 993, 1021, 1030, 1052, 1068, 1079, 1086, 1096, 1102, 1120, 1143, 1161, 1169, 1180, 1197, 1216, 1250, 1253, 1263, 1282, 1297, 1311, 1319, 1338, 1343, 1350, 1360, 1376, 1383, 1389, 1395, 1399, 1403, 1406, 1412, 1417, 1425, 1443, 1483, 1487, 1493, 1495, 1496, 1504, 1510, 1528, 1652, 1652, 2955, 2958, 2991, 3010, 3010, 3013, 3022, 3028, 3032, 3035, 3040, 3046, 3050, 3051, 3062, 3076, 3086, 3098, 3104, 3119, 3484, 3493, 3572, 3579
Zero-point energy: 939 kJ/mol
Entropy at 298.15 K (vibrations below 60 cm^-1 counted as 60): 465.5 J/(mol K)
Rotational constants (GHz): 0.953, 0.571, 0.441